**Interaction energies (calculated, gas phase, molecules kept rigid in the shapes that they have in contact, zero with the same shapes far apart, ±0.1 kcal/mol)**

**OCC[C@@H](O)S and O (water), O···H**

distance (Å): interaction energy (kcal/mol)
1.55: -4.6
1.75: -9.5
1.95: -10.6
2.15: -10.0
2.35: -8.6
2.65: -6.4
2.95: -4.5
3.45: -2.3
3.95: -1.1
4.95: -0.3
5.95: -0.1
7.95: 0.0

**NC(=O)[C@@H](O)Cl and O=c1cccc[nH]1 (2-pyridone), H···O**

1.36: -6.0
1.56: -16.5
1.76: -18.8
1.96: -17.6
2.16: -15.3
2.46: -11.6
2.76: -8.7
3.26: -5.4
3.76: -3.5
4.76: -1.7
5.76: -0.9
7.76: -0.4

**CC(=O)SCF and CCl (chloromethane), C···Cl**

3.15: -2.5
3.35: -4.3
3.55: -4.7
3.75: -4.4
3.95: -3.9
4.25: -3.1
4.55: -2.4
5.05: -1.5
5.55: -1.0
6.55: -0.5
7.55: -0.3
9.55: -0.1

**[C-]#N (cyanide) and CS(C)=O (dimethyl sulfoxide), N···H**

1.80: -14.5
2.00: -17.4
2.20: -18.1
2.40: -17.6
2.60: -16.7
2.90: -14.8
3.20: -13.0
3.70: -10.3
4.20: -8.2
5.20: -5.6
6.20: -4.0
8.20: -2.4

**[F-] (fluoride) and OCCO (ethylene glycol), F···H**

0.80: 2.8
1.00: -47.1
1.20: -55.4
1.40: -51.9
1.60: -45.3
1.90: -35.5
2.20: -27.6
2.70: -18.8
3.20: -13.4
4.20: -7.8
5.20: -5.0
7.20: -2.5

**C=C(C)[C@@H](C)N and CSC (dimethyl sulfide), H···S**

2.29: -2.4
2.49: -3.9
2.69: -4.2
2.89: -4.0
3.09: -3.6
3.39: -2.9
3.69: -2.2
4.19: -1.4
4.69: -0.9
5.69: -0.4
6.69: -0.2
8.69: -0.1